# Conformers, calculated (gas phase, atoms numbered as in the SMILES, hydrogens last, from a machine-learned potential, ±0.004 eV)

## C=C[C@@H](C(=O)c1ccccn1)[C@@H]1[C@H](S)C[C@H](S(C)(=O)=O)N[C@H]1CC

conformer: shape | relative energy (eV)
- 1: C1-C2-C3-C4 114°; C2-C3-C4-O5 23°; C3-C4-C6-C7 -171°; C2-C3-C12-C13 66°; C12-C13-S14-H35 -77°; C3 on C12 axial; S14 on C13 equatorial; S17 on C16 equatorial; C23 on C22 axial | 0.000
- 2: C1-C2-C3-C4 132°; C2-C3-C4-O5 47°; C3-C4-C6-C7 170°; C2-C3-C12-C13 -59°; C12-C13-S14-H35 163°; C3 on C12 axial; S14 on C13 equatorial; S17 on C16 equatorial; C23 on C22 axial | 0.021
- 3: C1-C2-C3-C4 -21°; C2-C3-C4-O5 103°; C3-C4-C6-C7 170°; C2-C3-C12-C13 90°; C12-C13-S14-H35 -78°; C3 on C12 axial; S14 on C13 equatorial; S17 on C16 equatorial; C23 on C22 axial | 0.068
- 4: C1-C2-C3-C4 106°; C2-C3-C4-O5 -118°; C3-C4-C6-C7 -177°; C2-C3-C12-C13 -170°; C12-C13-S14-H35 70° | 0.070
- 5: C1-C2-C3-C4 -29°; C2-C3-C4-O5 91°; C3-C4-C6-C7 179°; C2-C3-C12-C13 155°; C12-C13-S14-H35 -168°; C3 on C12 axial; S14 on C13 equatorial; S17 on C16 equatorial; C23 on C22 axial | 0.133

## CCC(=O)OC(=O)CSC

- 1: C1-C2-C3-O4 1°; C2-C3-O5-C6 -159°; C3-O5-C6-O7 -150°; O5-C6-C8-S9 46°; C6-C8-S9-C10 60° | 0.000
- 2: C1-C2-C3-O4 -1°; C2-C3-O5-C6 -165°; C3-O5-C6-O7 51°; O5-C6-C8-S9 72°; C6-C8-S9-C10 60° | 0.014
- 3: C1-C2-C3-O4 -15°; C2-C3-O5-C6 42°; C3-O5-C6-O7 18°; O5-C6-C8-S9 88°; C6-C8-S9-C10 72° | 0.048
- 4: C1-C2-C3-O4 51°; C2-C3-O5-C6 60°; C3-O5-C6-O7 12°; O5-C6-C8-S9 90°; C6-C8-S9-C10 72° | 0.059
- 5: C1-C2-C3-O4 16°; C2-C3-O5-C6 -44°; C3-O5-C6-O7 -6°; O5-C6-C8-S9 89°; C6-C8-S9-C10 70° | 0.099

## CC(=O)O[C@H]1CC[C@@H](C)CC1

- 1: C1-C2-O4-C5 179°; C2-O4-C5-C6 157°; O4 on C5 axial; C9 on C8 equatorial | 0.000
- 2: C1-C2-O4-C5 179°; C2-O4-C5-C6 157°; O4 on C5 equatorial; C9 on C8 axial | 0.055
- 3: C1-C2-O4-C5 -180°; C2-O4-C5-C6 158° | 0.252
- 4: C1-C2-O4-C5 179°; C2-O4-C5-C6 157° | 0.258

## O=C(CO)OC[N+](=O)[O-]

- 1: O1-C2-C3-O4 7°; C2-C3-O4-H12 -13°; O1-C2-O5-C6 7°; C2-O5-C6-N7 78°; O5-C6-N7-O8 176°; hydrogen bond O4-H···O1 2.16 Å | 0.000
- 2: O1-C2-C3-O4 158°; C2-C3-O4-H12 57°; O1-C2-O5-C6 5°; C2-O5-C6-N7 79°; O5-C6-N7-O8 -3° | 0.090
- 3: O1-C2-C3-O4 -158°; C2-C3-O4-H12 -45°; O1-C2-O5-C6 4°; C2-O5-C6-N7 80°; O5-C6-N7-O8 -5° | 0.129
- 4: O1-C2-C3-O4 -1°; C2-C3-O4-H12 2°; O1-C2-O5-C6 0°; C2-O5-C6-N7 180°; O5-C6-N7-O8 -93°; hydrogen bond O4-H···O1 2.13 Å | 0.203

## C[Si](C)(C)c1nnc(OCCO)c2nscc12

- 1: C1-Si2-C5-N6 121°; N7-C8-O9-C10 -8°; C8-O9-C10-C11 73°; O9-C10-C11-O12 -97°; C10-C11-O12-H31 46°; hydrogen bond O12-H···N7 1.93 Å | 0.000
- 2: C1-Si2-C5-N6 -121°; N7-C8-O9-C10 3°; C8-O9-C10-C11 179°; O9-C10-C11-O12 -62°; C10-C11-O12-H31 57° | 0.028
- 3: C1-Si2-C5-N6 0°; N7-C8-O9-C10 1°; C8-O9-C10-C11 85°; O9-C10-C11-O12 61°; C10-C11-O12-H31 -55° | 0.066
- 4: C1-Si2-C5-N6 120°; N7-C8-O9-C10 1°; C8-O9-C10-C11 -82°; O9-C10-C11-O12 179°; C10-C11-O12-H31 -75° | 0.124

## NC[C@@]1(/N=N/c2nnon2)Cc2ccccc2[C@@H]1C(=O)O

- 1: H22-N1-C2-C3 174°; N1-C2-C3-N4 62°; C2-C3-N4-N5 103°; N4-N5-C6-N7 4°; C17-C18-C19-O20 -89° | 0.000
- 2: H22-N1-C2-C3 164°; N1-C2-C3-N4 58°; C2-C3-N4-N5 -145°; N4-N5-C6-N7 146°; C17-C18-C19-O20 16°; hydrogen bond O21-H···N1 1.73 Å | 0.034
- 3: H22-N1-C2-C3 173°; N1-C2-C3-N4 61°; C2-C3-N4-N5 103°; N4-N5-C6-N7 16°; C17-C18-C19-O20 103° | 0.049
- 4: H22-N1-C2-C3 150°; N1-C2-C3-N4 163°; C2-C3-N4-N5 122°; N4-N5-C6-N7 -4°; C17-C18-C19-O20 -7° | 0.068
- 5: H22-N1-C2-C3 -176°; N1-C2-C3-N4 -61°; C2-C3-N4-N5 -140°; N4-N5-C6-N7 1°; C17-C18-C19-O20 -159° | 0.076